Calculated bond lengths and angles (isolated molecules, atoms numbered as in the SMILES, hydrogens last)

**C=CCC(=N)OCP(C)C**

{"bond": "C1=C2", "length_angstrom": 1.332}
{"bond": "C2-C3", "length_angstrom": 1.495}
{"bond": "C3-C4", "length_angstrom": 1.510}
{"bond": "C4=N5", "length_angstrom": 1.267}
{"bond": "C4-O6", "length_angstrom": 1.348}
{"bond": "O6-C7", "length_angstrom": 1.434}
{"bond": "C7-P8", "length_angstrom": 1.837}
{"bond": "P8-C9", "length_angstrom": 1.835}
{"bond": "P8-C10", "length_angstrom": 1.835}

{"angle": "C1-C2-C3", "value_degrees": 124.0}
{"angle": "C2-C3-C4", "value_degrees": 113.1}
{"angle": "C3-C4-N5", "value_degrees": 128.3}
{"angle": "C3-C4-O6", "value_degrees": 110.0}
{"angle": "N5-C4-O6", "value_degrees": 121.6}
{"angle": "C4-O6-C7", "value_degrees": 115.7}
{"angle": "O6-C7-P8", "value_degrees": 111.5}
{"angle": "C7-P8-C9", "value_degrees": 99.6}
{"angle": "C7-P8-C10", "value_degrees": 99.9}
{"angle": "C9-P8-C10", "value_degrees": 99.8}

**C=CCC(=N)OC[S@@](C)=O**

{"bond": "C1=C2", "length_angstrom": 1.331}
{"bond": "C2-C3", "length_angstrom": 1.495}
{"bond": "C3-C4", "length_angstrom": 1.506}
{"bond": "C4=N5", "length_angstrom": 1.266}
{"bond": "C4-O6", "length_angstrom": 1.356}
{"bond": "O6-C7", "length_angstrom": 1.411}
{"bond": "C7-S8", "length_angstrom": 1.825}
{"bond": "S8-C9", "length_angstrom": 1.798}
{"bond": "S8=O10", "length_angstrom": 1.481}

{"angle": "C1-C2-C3", "value_degrees": 123.8}
{"angle": "C2-C3-C4", "value_degrees": 112.9}
{"angle": "C3-C4-N5", "value_degrees": 128.9}
{"angle": "C3-C4-O6", "value_degrees": 110.0}
{"angle": "N5-C4-O6", "value_degrees": 121.0}
{"angle": "C4-O6-C7", "value_degrees": 115.3}
{"angle": "O6-C7-S8", "value_degrees": 110.0}
{"angle": "C7-S8-C9", "value_degrees": 93.9}
{"angle": "C7-S8-O10", "value_degrees": 106.3}
{"angle": "C9-S8-O10", "value_degrees": 107.0}

**C=CCC(=N)OCc1ccccc1**

{"bond": "C1=C2", "length_angstrom": 1.332}
{"bond": "C2-C3", "length_angstrom": 1.495}
{"bond": "C3-C4", "length_angstrom": 1.510}
{"bond": "C4=N5", "length_angstrom": 1.268}
{"bond": "C4-O6", "length_angstrom": 1.347}
{"bond": "O6-C7", "length_angstrom": 1.440}
{"bond": "C7-C8", "length_angstrom": 1.501}
{"bond": "C8:C9", "length_angstrom": 1.395}
{"bond": "C9:C10", "length_angstrom": 1.389}
{"bond": "C10:C11", "length_angstrom": 1.392}
{"bond": "C11:C12", "length_angstrom": 1.390}
{"bond": "C12:C13", "length_angstrom": 1.391}
{"bond": "C13:C8", "length_angstrom": 1.393}

{"angle": "C1-C2-C3", "value_degrees": 123.9}
{"angle": "C2-C3-C4", "value_degrees": 113.1}
{"angle": "C3-C4-N5", "value_degrees": 128.0}
{"angle": "C3-C4-O6", "value_degrees": 109.9}
{"angle": "N5-C4-O6", "value_degrees": 122.1}
{"angle": "C4-O6-C7", "value_degrees": 116.4}
{"angle": "O6-C7-C8", "value_degrees": 111.4}
{"angle": "C7-C8-C9", "value_degrees": 119.7}
{"angle": "C7-C8-C13", "value_degrees": 121.1}
{"angle": "C9-C8-C13", "value_degrees": 119.2}
{"angle": "C8-C9-C10", "value_degrees": 120.6}
{"angle": "C9-C10-C11", "value_degrees": 119.9}
{"angle": "C10-C11-C12", "value_degrees": 119.9}
{"angle": "C11-C12-C13", "value_degrees": 120.2}

**C=CCCC(=N)OCCCl**

{"bond": "C1=C2", "length_angstrom": 1.332}
{"bond": "C2-C3", "length_angstrom": 1.497}
{"bond": "C3-C4", "length_angstrom": 1.537}
{"bond": "C4-C5", "length_angstrom": 1.500}
{"bond": "C5=N6", "length_angstrom": 1.269}
{"bond": "C5-O7", "length_angstrom": 1.351}
{"bond": "O7-C8", "length_angstrom": 1.424}
{"bond": "C8-C9", "length_angstrom": 1.508}
{"bond": "C9-Cl10", "length_angstrom": 1.788}

{"angle": "C1-C2-C3", "value_degrees": 124.4}
{"angle": "C2-C3-C4", "value_degrees": 112.0}
{"angle": "C3-C4-C5", "value_degrees": 111.0}
{"angle": "C4-C5-N6", "value_degrees": 128.8}
{"angle": "C4-C5-O7", "value_degrees": 110.0}
{"angle": "N6-C5-O7", "value_degrees": 121.2}
{"angle": "C5-O7-C8", "value_degrees": 116.4}
{"angle": "O7-C8-C9", "value_degrees": 111.6}
{"angle": "C8-C9-Cl10", "value_degrees": 111.1}

**C=CCCC(=N)OCCF**

{"bond": "C1=C2", "length_angstrom": 1.332}
{"bond": "C2-C3", "length_angstrom": 1.497}
{"bond": "C3-C4", "length_angstrom": 1.534}
{"bond": "C4-C5", "length_angstrom": 1.502}
{"bond": "C5=N6", "length_angstrom": 1.270}
{"bond": "C5-O7", "length_angstrom": 1.348}
{"bond": "O7-C8", "length_angstrom": 1.427}
{"bond": "C8-C9", "length_angstrom": 1.504}
{"bond": "C9-F10", "length_angstrom": 1.388}

{"angle": "C1-C2-C3", "value_degrees": 124.2}
{"angle": "C2-C3-C4", "value_degrees": 112.4}
{"angle": "C3-C4-C5", "value_degrees": 112.5}
{"angle": "C4-C5-N6", "value_degrees": 128.5}
{"angle": "C4-C5-O7", "value_degrees": 110.4}
{"angle": "N6-C5-O7", "value_degrees": 121.1}
{"angle": "C5-O7-C8", "value_degrees": 116.6}
{"angle": "O7-C8-C9", "value_degrees": 111.9}
{"angle": "C8-C9-F10", "value_degrees": 109.9}

**C=CCCC(=N)OCNC(C)=O**

{"bond": "C1=C2", "length_angstrom": 1.332}
{"bond": "C2-C3", "length_angstrom": 1.497}
{"bond": "C3-C4", "length_angstrom": 1.535}
{"bond": "C4-C5", "length_angstrom": 1.501}
{"bond": "C5=N6", "length_angstrom": 1.273}
{"bond": "C5-O7", "length_angstrom": 1.344}
{"bond": "O7-C8", "length_angstrom": 1.436}
{"bond": "C8-N9", "length_angstrom": 1.422}
{"bond": "N9-C10", "length_angstrom": 1.369}
{"bond": "C10-C11", "length_angstrom": 1.508}
{"bond": "C10=O12", "length_angstrom": 1.216}

{"angle": "C1-C2-C3", "value_degrees": 124.0}
{"angle": "C2-C3-C4", "value_degrees": 112.0}
{"angle": "C3-C4-C5", "value_degrees": 111.4}
{"angle": "C4-C5-N6", "value_degrees": 128.2}
{"angle": "C4-C5-O7", "value_degrees": 110.6}
{"angle": "N6-C5-O7", "value_degrees": 121.1}
{"angle": "C5-O7-C8", "value_degrees": 115.6}
{"angle": "O7-C8-N9", "value_degrees": 112.7}
{"angle": "C8-N9-C10", "value_degrees": 120.8}
{"angle": "N9-C10-C11", "value_degrees": 114.9}
{"angle": "N9-C10-O12", "value_degrees": 122.6}
{"angle": "C11-C10-O12", "value_degrees": 122.5}